Geometry and vibrations, computed (gas phase, Å, at the energy minimum):

**O=C(N[C@H]1C[C@@H](CO)NCC[C@@]1(CCO)[N+](=O)[O-])c1cnco1, C13H20N4O6**

43
O=C(N[C@H]1C[C@@H](CO)NCC[C@@]1(CCO)[N+](=O)[O-])c1cnco1
H -2.5230 3.9114 -0.3410
H 3.7214 -0.2198 0.0042
C 1.8977 -1.3696 0.2431
H -1.4104 0.6776 1.8655
H 0.4174 0.6658 -0.5358
H 2.4725 2.2180 2.3331
H 2.3471 0.4566 -0.8630
H -0.5944 -2.3651 -4.6940
C -1.3675 -2.0738 -2.6690
H 2.4799 -0.0816 2.3635
O 0.8733 -2.3387 2.6637
C 2.8359 -0.4751 -0.5768
C -0.5159 -1.1167 -1.9480
O -1.0581 -1.7898 1.8708
C 1.5077 0.3379 2.1040
N -0.8791 -0.8722 -0.6731
H -1.6482 -1.3835 -0.2731
O 0.4530 -0.6085 -2.5041
H -2.1073 3.1542 2.3204
C -1.1403 1.0372 0.8708
C -1.6928 3.4387 1.3511
N 0.5118 2.6640 1.8920
H -2.0598 1.0787 0.2863
H 0.9193 0.3212 3.0242
C -1.3125 -2.5774 -3.9240
H -0.2238 2.7482 -0.0300
O -2.4514 -2.6287 -2.0393
C -0.1743 0.0791 0.1675
C -0.5890 2.4613 0.9642
C 0.8582 -0.6121 1.0756
C 1.6767 1.8130 1.7075
H 2.0159 1.9196 0.6768
C -2.9873 -3.4435 -2.9734
H 1.3776 -2.0290 -0.4513
N 0.1605 -1.6764 1.9318
N -2.3667 -3.4597 -4.1042
H 2.5413 -1.1530 -2.3401
H 0.1752 2.5681 2.8438
H -3.8676 -3.9914 -2.6897
O -2.7806 3.4252 0.4438
H -1.2621 4.4365 1.4490
H 2.4799 -2.0020 0.9101
O 3.2896 -1.1446 -1.7329

Harmonic vibrations (cm^-1): 24, 29, 44, 60, 70, 84, 97, 102, 121, 139, 148, 165, 175, 199, 219, 229, 248, 263, 276, 290, 304, 339, 349, 375, 391, 402, 433, 464, 468, 507, 523, 535, 574, 589, 624, 634, 653, 663, 733, 764, 772, 809, 814, 852, 861, 868, 884, 895, 901, 925, 934, 950, 980, 1020, 1034, 1051, 1079, 1086, 1093, 1098, 1111, 1117, 1125, 1138, 1147, 1155, 1174, 1188, 1193, 1211, 1230, 1256, 1261, 1287, 1294, 1315, 1322, 1334, 1341, 1348, 1360, 1376, 1382, 1387, 1394, 1400, 1400, 1409, 1421, 1434, 1437, 1482, 1493, 1498, 1504, 1513, 1518, 1522, 1524, 1552, 1596, 1645, 1710, 2992, 3037, 3040, 3047, 3050, 3055, 3075, 3084, 3089, 3093, 3095, 3103, 3105, 3130, 3286, 3290, 3495, 3626, 3774, 3849
Zero-point energy: 927.3 kJ/mol
Entropy at 298.15 K (vibrations below 60 cm^-1 counted as 60): 645.4 J/(mol K)
Rotational constants (GHz): 0.320, 0.184, 0.156

**O=C(N[C@H]1C[C@H](Cl)CCN1C#CCl)[C@H]1CCN1CCO, C13H19Cl2N3O2**

39
O=C(N[C@H]1C[C@H](Cl)CCN1C#CCl)[C@H]1CCN1CCO
H -0.4599 0.1934 0.1269
C -0.5732 -0.5114 3.4503
H -2.8695 -0.9081 0.9705
N 0.0031 -0.5477 -0.3791
H 0.9225 2.6232 -3.2681
C -2.6192 -0.6688 2.0058
C -0.3482 -1.6723 1.7212
H -1.1793 -1.0818 4.1630
H -2.9760 -1.4887 2.6475
H -4.3732 0.5428 2.2838
H -1.0265 -0.5848 -2.8587
C 2.4729 0.6199 -0.3127
O 0.9295 -2.6102 -0.0560
H -0.3605 0.4740 3.8598
C -3.2953 0.6272 2.4044
N 1.6622 0.8283 -1.3781
H 1.1672 -1.1666 -1.9287
H 1.9491 1.9783 -4.5549
H -0.4054 1.0952 -4.6195
C 3.1938 0.4761 0.6428
C 0.6704 -0.2471 -1.6075
N -1.1796 -0.5113 2.0961
O -2.8709 1.7023 1.5883
C 0.3363 0.6950 -3.9340
C 0.5966 -1.3397 2.8950
H 3.0896 2.0043 -2.3191
Cl 1.0505 -0.7132 -4.8023
H -3.0912 0.8402 3.4597
H 2.9649 0.3722 -2.9861
C -0.3280 0.2243 -2.6530
C 0.2641 -1.6729 0.3400
C 2.3902 1.2190 -2.5962
H -0.8604 -2.6282 1.8728
Cl 4.1543 0.2845 1.9597
H 0.9521 -2.1745 3.4881
H -0.8906 1.0653 -2.2377
C 1.4147 1.7222 -3.6413
H -1.9097 1.6623 1.5809
H 1.4325 -0.7226 2.5765

Harmonic vibrations (cm^-1): 11, 31, 35, 47, 49, 64, 85, 95, 112, 128, 135, 179, 186, 216, 223, 242, 279, 301, 315, 337, 360, 378, 416, 420, 435, 464, 481, 491, 546, 568, 594, 622, 636, 650, 694, 736, 764, 802, 821, 860, 889, 904, 910, 939, 965, 973, 985, 1020, 1029, 1054, 1072, 1094, 1098, 1116, 1120, 1136, 1154, 1166, 1176, 1203, 1212, 1220, 1231, 1245, 1256, 1259, 1268, 1279, 1284, 1306, 1315, 1328, 1333, 1360, 1362, 1380, 1388, 1392, 1397, 1412, 1427, 1437, 1468, 1481, 1491, 1494, 1509, 1517, 1526, 1549, 1762, 2310, 2955, 3001, 3006, 3015, 3024, 3034, 3046, 3057, 3073, 3098, 3106, 3110, 3111, 3112, 3116, 3116, 3172, 3569, 3796
Zero-point energy: 840.5 kJ/mol
Entropy at 298.15 K (vibrations below 60 cm^-1 counted as 60): 628.7 J/(mol K)
Rotational constants (GHz): 0.319, 0.188, 0.144